Reaction thermochemistry, computed (gas phase, 298.15 K, ±0.5 to 1 kcal/mol)

reaction                                                                                                                   type                                                               heat of reaction (kcal/mol)  Gibbs energy of reaction (kcal/mol)
N#CCN1CC1COCCl + Cl (hydrogen chloride) ⇌ COCC1CN1CC#N + ClCl (chlorine)                                                   reverse of the chlorination of a saturated carbon                  32.2                         31.4
COC(Cl)C1CN1CC#N + Cl (hydrogen chloride) ⇌ COCC1CN1CC#N + ClCl (chlorine)                                                 reverse of the chlorination of a saturated carbon                  34.0                         33.3
CC#N (acetonitrile) + COCC1CN1C ⇌ COCC1CN1CC#N + C (methane)                                                               reverse of the exchange of groups with methane                     -1.1                         0.0
COCC1CN1CC(N)=O ⇌ COCC1CN1CC#N + O (water)                                                                                 reverse of the addition of water to the C≡N bond                   22.2                         10.3
CN(C)c1nc(CO)[nH]c1[N+](=O)[O-] + O (water) ⇌ CN(C)c1c[nH]c(CO)n1 + O[N+](=O)[O-] (nitric acid)                            reverse of the nitration of the aromatic ring with nitric acid     30.1                         28.8
CN(C)c1c[nH]c(C=O)n1 + [H][H] (hydrogen) ⇌ CN(C)c1c[nH]c(CO)n1                                                             reverse of the loss of hydrogen from the alcohol                   -13.3                        -5.0
CN(C)c1c[nH]c(C(O)Cl)n1 + Cl (hydrogen chloride) ⇌ CN(C)c1c[nH]c(CO)n1 + ClCl (chlorine)                                   reverse of the chlorination of a saturated carbon                  33.6                         32.6
CN(CCl)c1c[nH]c(CO)n1 + Cl (hydrogen chloride) ⇌ CN(C)c1c[nH]c(CO)n1 + ClCl (chlorine)                                     reverse of the chlorination of a saturated carbon                  34.4                         33.7
CC1NCCCCCN1 + O=CNCNC1CNCNC1 ⇌ O=C(NCNC1CNCNC1)C1NCCCCCN1 + C (methane)                                                    reverse of the exchange of groups with methane                     -10.1                        -7.2
NCNC1CNCNC1 + O=C(O)C1NCCCCCN1 ⇌ O=C(NCNC1CNCNC1)C1NCCCCCN1 + O (water)                                                    reverse of the hydrolysis of the C(=O)-N bond                      -7.0                         -4.7
O=C(NCNC1CNC(Cl)NC1)C1NCCCCCN1 + Cl (hydrogen chloride) ⇌ O=C(NCNC1CNCNC1)C1NCCCCCN1 + ClCl (chlorine)                     reverse of the chlorination of a saturated carbon                  40.7                         39.8
Cc1ccc(CN(C)C(=O)CC(C)(O)C#N)cc1 ⇌ CC(=O)CC(=O)N(C)Cc1ccc(C)cc1 + C#N (hydrogen cyanide)                                   reverse of the addition of hydrogen cyanide to the carbonyl group  14.5                         2.0
CC(=O)CC(=O)N(CCl)Cc1ccc(C)cc1 + Cl (hydrogen chloride) ⇌ CC(=O)CC(=O)N(C)Cc1ccc(C)cc1 + ClCl (chlorine)                   reverse of the chlorination of a saturated carbon                  31.1                         30.0
CC(=O)CC(=O)N(C)C(Cl)c1ccc(C)cc1 + Cl (hydrogen chloride) ⇌ CC(=O)CC(=O)N(C)Cc1ccc(C)cc1 + ClCl (chlorine)                 reverse of the chlorination of a saturated carbon                  29.3                         28.5
Cc1ccc(CN(C)C(=O)CC(C)O)cc1 ⇌ CC(=O)CC(=O)N(C)Cc1ccc(C)cc1 + [H][H] (hydrogen)                                             reverse of the hydrogenation of the C=O bond                       17.0                         7.6
CCC(Br)C(=O)Cc1ccc(OC)cc1 ⇌ CC=CC(=O)Cc1ccc(OC)cc1 + Br (hydrogen bromide)                                                 reverse of the addition of hydrogen bromide to the C=C bond        14.7                         3.4
COc1ccc(CC(=O)CC(C)O)cc1 ⇌ CC=CC(=O)Cc1ccc(OC)cc1 + O (water)                                                              reverse of the addition of water to the C=C bond                   10.8                         -1.4
CC=CC(O)(C#N)Cc1ccc(OC)cc1 ⇌ CC=CC(=O)Cc1ccc(OC)cc1 + C#N (hydrogen cyanide)                                               reverse of the addition of hydrogen cyanide to the carbonyl group  9.8                          -1.7
CC=CC(=O)Cc1ccc(OC)c(Cl)c1 + Cl (hydrogen chloride) ⇌ CC=CC(=O)Cc1ccc(OC)cc1 + ClCl (chlorine)                             reverse of the chlorination of the aromatic ring                   27.8                         27.1
O=[N+]([O-])c1cc(-c2ccccc2)cc([N+](=O)[O-])n1 + O (water) ⇌ O=[N+]([O-])c1cc(-c2ccccc2)ccn1 + O[N+](=O)[O-] (nitric acid)  reverse of the nitration of the aromatic ring with nitric acid     26.0                         24.2
O=[N+]([O-])c1cc(-c2ccccc2)c(Cl)cn1 + Cl (hydrogen chloride) ⇌ O=[N+]([O-])c1cc(-c2ccccc2)ccn1 + ClCl (chlorine)           reverse of the chlorination of the aromatic ring                   26.0                         25.5
O=[N+]([O-])c1cc(-c2ccccc2)c([N+](=O)[O-])cn1 + O (water) ⇌ O=[N+]([O-])c1cc(-c2ccccc2)ccn1 + O[N+](=O)[O-] (nitric acid)  reverse of the nitration of the aromatic ring with nitric acid     21.7                         20.5
Nc1cc(-c2ccccc2)ccn1 + 2 O (water) ⇌ O=[N+]([O-])c1cc(-c2ccccc2)ccn1 + 3 [H][H] (hydrogen)                                 reverse of the reduction of the nitro group with hydrogen          117.3                        114.0
Cc1cc(Cl)oc1C(S)=NO + Cl (hydrogen chloride) ⇌ Cc1ccoc1C(S)=NO + ClCl (chlorine)                                           reverse of the chlorination of the aromatic ring                   26.4                         25.9
Cc1ccoc1C(S)NO ⇌ Cc1ccoc1C(S)=NO + [H][H] (hydrogen)                                                                       reverse of the hydrogenation of the C=N bond                       9.1                          0.6
ON=C(S)c1occc1CCl + Cl (hydrogen chloride) ⇌ Cc1ccoc1C(S)=NO + ClCl (chlorine)                                             reverse of the chlorination of a saturated carbon                  26.6                         25.8
C=CC1CCC(Cl)OC1 + Cl (hydrogen chloride) ⇌ C=CC1CCCOC1 + ClCl (chlorine)                                                   reverse of the chlorination of a saturated carbon                  31.5                         31.0
CCC1CCCOC1 ⇌ C=CC1CCCOC1 + [H][H] (hydrogen)                                                                               reverse of the hydrogenation of the C=C bond                       29.8                         21.1
BrCC(Br)C1CCCOC1 ⇌ C=CC1CCCOC1 + BrBr (bromine)                                                                            reverse of the addition of bromine to the C=C bond                 27.4                         15.7
CC(O)C1CCCOC1 ⇌ C=CC1CCCOC1 + O (water)                                                                                    reverse of the addition of water to the C=C bond                   11.1                         -0.2
NCCNS(=O)(=O)c1cccc(OC(=O)CCl)c1 + Cl (hydrogen chloride) ⇌ CC(=O)Oc1cccc(S(=O)(=O)NCCN)c1 + ClCl (chlorine)               reverse of the chlorination of a saturated carbon                  22.1                         21.0
CC(=O)Oc1cc([N+](=O)[O-])cc(S(=O)(=O)NCCN)c1 + O (water) ⇌ CC(=O)Oc1cccc(S(=O)(=O)NCCN)c1 + O[N+](=O)[O-] (nitric acid)    reverse of the nitration of the aromatic ring with nitric acid     25.4                         24.5
CC(=O)O (acetic acid) + NCCNS(=O)(=O)c1cccc(O)c1 ⇌ CC(=O)Oc1cccc(S(=O)(=O)NCCN)c1 + O (water)                              reverse of the hydrolysis of the C(=O)-O bond                      0.1                          2.1
CC(=O)Oc1ccc(Cl)c(S(=O)(=O)NCCN)c1 + Cl (hydrogen chloride) ⇌ CC(=O)Oc1cccc(S(=O)(=O)NCCN)c1 + ClCl (chlorine)             reverse of the chlorination of the aromatic ring                   23.7                         23.5
CC#CC + CC(N)N ⇌ CC#CCC(N)N + C (methane)                                                                                  reverse of the exchange of groups with methane                     -3.5                         -2.3
CC#CCC(N)(N)Cl + Cl (hydrogen chloride) ⇌ CC#CCC(N)N + ClCl (chlorine)                                                     reverse of the chlorination of a saturated carbon                  36.1                         35.7
CC#CC(Cl)C(N)N + Cl (hydrogen chloride) ⇌ CC#CCC(N)N + ClCl (chlorine)                                                     reverse of the chlorination of a saturated carbon                  28.4                         27.8
C#CC (propyne) + CCC(N)N ⇌ CC#CCC(N)N + C (methane)                                                                        reverse of the exchange of groups with methane                     -7.3                         -6.9
CC(N)=O (acetamide) + CC(N)CC1CC1 ⇌ NC(=O)CC(N)CC1CC1 + C (methane)                                                        reverse of the exchange of groups with methane                     -4.9                         -1.0
N (ammonia) + NC(CC(=O)O)CC1CC1 ⇌ NC(=O)CC(N)CC1CC1 + O (water)                                                            reverse of the hydrolysis of the C(=O)-N bond                      -1.2                         -1.5
NC(=O)CC(N)CC1(Cl)CC1 + Cl (hydrogen chloride) ⇌ NC(=O)CC(N)CC1CC1 + ClCl (chlorine)                                       reverse of the chlorination of a saturated carbon                  30.9                         29.7
NC(=O)CC(N)CC1CC1Cl + Cl (hydrogen chloride) ⇌ NC(=O)CC(N)CC1CC1 + ClCl (chlorine)                                         reverse of the chlorination of a saturated carbon                  28.6                         27.8